**Computed bond strengths of O=[N+]([O-])c1ccc2ccc(C(F)(F)F)nc2c1 (gas phase, 298.15 K, ±3 kJ/mol)**

| bond | radicals formed | bond dissociation enthalpy (kJ/mol) |
| --- | --- | --- |
| C-C | O=[N+]([O-])c1ccc2cc[c]nc2c1 + F[C](F)F | 428.0 |
| C-F | O=[N+]([O-])c1ccc2ccc([C](F)F)nc2c1 + [F] | 489.2 |
| C-H | O=[N+]([O-])c1[c]cc2ccc(C(F)(F)F)nc2c1 + [H] | 485.3 |
| C-H | O=[N+]([O-])c1c[c]c2ccc(C(F)(F)F)nc2c1 + [H] | 476.5 |
| C-H | O=[N+]([O-])c1ccc2[c]cc(C(F)(F)F)nc2c1 + [H] | 474.7 |
| C-H | O=[N+]([O-])c1ccc2c[c]c(C(F)(F)F)nc2c1 + [H] | 480.6 |
| C-H | O=[N+]([O-])c1[c]c2nc(C(F)(F)F)ccc2cc1 + [H] | 495.0 |
| C-N | O=[N+][O-] + FC(F)(F)c1ccc2cc[c]cc2n1 | 300.6 |